Calculated reaction thermochemistry (gas phase, 298.15 K, machine-learned potential, ±0.6 kcal/mol)

| reaction | ΔH (kcal/mol) | Gibbs energy of reaction (kcal/mol) |
| --- | --- | --- |
| CC=C=CC(=O)O + CO = CC=C=CC(=O)OC + O | -4.7 | -3.6 |
| CC=C=CC(=O)O + CN = CC=C=CC(=O)NC + O | -7.6 | -7.4 |
| CC=C=CC(=O)O + [H][H] = CC=CCC(=O)O | -39.2 | -30.4 |
| CC=C=CC(=O)O + Cl = CC(Cl)C=CC(=O)O | -25.8 | -14.7 |
| CC=C=CC(=O)O + O = CCC(O)=CC(=O)O | -36.8 | -24.2 |
| CC=C=CC(=O)O = C=C=CC + O=C=O | -5.3 | -15.5 |
| CC=C=CC(=O)O + O = CC(O)C=CC(=O)O | -21.6 | -9.8 |
| CC=C=CC(=O)O + Cl = CC=C(Cl)CC(=O)O | -25.0 | -14.3 |
| CC=C=CC(=O)OC + BrBr = COC(=O)C=C(Br)C(C)Br | -35.2 | -22.9 |
| CC=C=CC(=O)OC + C = CC=C=CC + COC=O | 9.4 | 7.8 |
| CC=C=CC(=O)OC + O = CC=C(O)CC(=O)OC | -26.8 | -14.8 |
| CC=C=CC(=O)OC + C = C=C=CC(=O)OC + CC | 4.7 | 4.3 |
| CC=C=CC(=O)OC + O = COC(=O)C=CC(C)O | -21.9 | -10.0 |
| CC=C=CC(=O)OC + Cl = CC=C(Cl)CC(=O)OC | -25.4 | -14.5 |
| CC=C=CC(=O)OC + Br = CCC(Br)=CC(=O)OC | -27.1 | -15.8 |
| CC=C=CC(=O)OC + BrBr = CC=C(Br)C(Br)C(=O)OC | -32.9 | -21.2 |
| CC=C=CC(F)(F)F + Br = CC(Br)C=CC(F)(F)F | -28.0 | -16.8 |
| CC=C=CC(F)(F)F + [H][H] = CC=CCC(F)(F)F | -43.6 | -34.7 |
| CC=C=CC(F)(F)F + ClCl = FC(F)(F)C=C=CCCl + Cl | -26.0 | -25.6 |
| CC=C=CC(F)(F)F + C = C=C=CC + CC(F)(F)F | -0.8 | -1.8 |
| CC=C=CC(F)(F)F + Cl = CC(Cl)C=CC(F)(F)F | -25.8 | -14.6 |
| CC=C=CC(F)(F)F + Br = CCC(Br)=CC(F)(F)F | -25.3 | -14.0 |
| CC=C=CC(F)(F)F + C=CC=C = CC1CC=CCC1=CC(F)(F)F | -51.4 | -35.7 |
| CC=C=CC(F)(F)F + O = CC(O)C=CC(F)(F)F | -21.8 | -9.9 |